Calculated conformers of C/N=C(/CC1CCC1)C(C)C (isolated molecules, atoms numbered as in the SMILES, hydrogens last, ±0.004 eV)

| conformer | shape | ΔE (eV) |
| --- | --- | --- |
| 1 | N2-C3-C4-C5 -13°; C3-C4-C5-C6 -174°; N2-C3-C9-C10 -142° | 0.000 |
| 2 | N2-C3-C4-C5 -4°; C3-C4-C5-C6 73°; N2-C3-C9-C10 93° | 0.010 |
| 3 | N2-C3-C4-C5 -83°; C3-C4-C5-C6 68°; N2-C3-C9-C10 -102° | 0.039 |
| 4 | N2-C3-C4-C5 -111°; C3-C4-C5-C6 65°; N2-C3-C9-C10 -147° | 0.055 |
| 5 | N2-C3-C4-C5 -87°; C3-C4-C5-C6 171°; N2-C3-C9-C10 139° | 0.066 |